## Computed geometry (gas phase, Å, at the energy minimum)

21
C7H11NO2
N -0.199 -0.636 -0.057
H -2.978 -1.965 0.588
H -1.742 -3.078 1.157
H 2.159 1.197 -1.582
H -0.007 2.433 -0.908
H 1.502 3.046 -0.268
H -0.152 -0.180 0.838
O -1.122 -2.235 -1.340
C 0.818 2.199 -0.232
C -0.094 1.987 2.268
C 0.646 -0.189 -1.149
O 1.468 -1.224 -1.614
H -0.016 0.142 -1.956
C -1.064 -1.655 -0.262
C -1.939 -2.040 0.901
C 1.552 0.943 -0.715
H -0.445 1.918 3.268
H 2.227 0.575 0.058
H 0.860 -1.918 -1.903
C 0.304 2.095 1.135
H -1.779 -1.413 1.775
SMILES: C#CCC[C@@H](O)NC(C)=O

22
C7H13OP
H -2.405 -1.072 -2.113
H -1.622 0.502 -2.369
H 0.926 0.996 -2.099
H 1.160 -1.658 0.897
C 0.052 0.940 2.825
H 1.361 -0.248 -3.294
H -0.309 -1.115 2.788
C 1.226 -0.042 -2.233
C -0.303 2.066 3.078
C 0.814 -0.629 1.014
H -0.718 1.391 0.767
H -1.399 -0.822 -3.539
H 1.631 0.032 0.720
H 2.182 -0.211 -1.739
P -0.042 -1.195 -1.574
H -0.610 3.055 3.309
O -0.658 0.982 -0.103
H -1.246 -0.919 0.476
C -0.365 -0.398 0.073
C -1.509 -0.575 -2.484
C 0.481 -0.420 2.497
H 1.354 -0.661 3.104
SMILES: C#CCC[C@@H](O)P(C)C